**Reaction energies, computed (gas phase, 298.15 K, ±0.02 eV)**

| reaction | ΔH (eV) | Gibbs energy of reaction (eV) |
| --- | --- | --- |
| O=CC=CC(O)CCl + hydrogen cyanide (C#N) -> N#CC(O)C=CC(O)CCl | -0.426 | 0.061 |
| O=CC=CC(O)CCl + water (O) -> OC(O)C=CC(O)CCl | -0.147 | 0.347 |
| O=CC=CC(O)CCl + water (O) -> O=CCC(O)C(O)CCl | -0.509 | 0.003 |
| O=CC=CC(O)CCl + methylamine (CN) -> CN=CC=CC(O)CCl + water (O) | -0.234 | -0.176 |
| O=CC=CC(O)CCl + hydrogen bromide (Br) -> O=CC(Br)CC(O)CCl | -0.655 | -0.191 |
| O=CC=CC(O)CCl + methanol (CO) -> COC(O)C=CC(O)CCl | -0.352 | 0.190 |
| O=CC=CC(O)CCl -> C=C(O)C=CC=O + hydrogen chloride (Cl) | 0.273 | -0.178 |
| O=CC=CC(O)CCl + methane (C) -> chloroethane (CCCl) + O=CC=CCO | 0.271 | 0.169 |
| Fc1nc(Br)cs1 + hydrogen chloride (Cl) -> Fc1nc(Cl)cs1 + hydrogen bromide (Br) | 0.039 | 0.040 |
| Fc1nc(Br)cs1 + nitric acid (O[N+](=O)[O-]) -> O=[N+]([O-])c1sc(F)nc1Br + water (O) | -0.882 | -0.824 |
| Fc1nc(Br)cs1 + chlorine (ClCl) -> Fc1nc(Br)c(Cl)s1 + hydrogen chloride (Cl) | -1.019 | -1.002 |